**Proton affinities, calculated (isolated molecules, 298.15 K, machine-learned potential, ±2 kJ/mol)**

C#CC1CCC(=O)C(SC)C1

ion formed: atom, proton affinity (kJ/mol)
C#CC1CCC(=[OH+])C(SC)C1: O, 868.1
C#CC1CCC(=O)C([SH+]C)C1: S, 862.7

C#CC1CCC(=O)C([N+](=O)[O-])C1

C#CC1CCC(=[OH+])C([N+](=O)[O-])C1: O, 825.4

C#CC1CCC(=O)C(c2ccccc2)C1

C#CC1CCC(=[OH+])C(c2ccccc2)C1: O, 876.9

C=CC1CC(Br)CCC1=O

C=CC1CC(Br)CCC1=[OH+]: O, 851.2

C=CC1CC(C#N)CCC1=O

C=CC1CC(C#N)CCC1=[OH+]: O, 835.3
C=CC1CC(C#[NH+])CCC1=O: N, 787.8

C=CC1CC(C(=O)O)CCC1=O

C=CC1CC(C(=O)O)CCC1=[OH+]: O, 848.1
C=CC1CC(C(O)=[OH+])CCC1=O: O, 814.8

C=CC1CC(C(C)C)CCC1=O

C=CC1CC(C(C)C)CCC1=[OH+]: O, 857.4

C=CC1CC(C(F)(F)F)CCC1=O

C=CC1CC(C(F)(F)F)CCC1=[OH+]: O, 817.8

C=CC1CC(C)CCC1=O

C=CC1CC(C)CCC1=[OH+]: O, 863.7

C=CC1CC(C2CC2)CCC1=O

C=CC1CC(C2CC2)CCC1=[OH+]: O, 866.2

C=CC1CC(C=O)CCC1=O

C=CC1CC(C=O)CCC1=[OH+]: O, 857.7
C=CC1CC(C=[OH+])CCC1=O: O, 792.4

C=CC1CC(CC)CCC1=O

C=CC1CC(CC)CCC1=[OH+]: O, 846.8